Electron affinities of radicals, calculated (isolated molecules, 298.15 K, ±0.03 eV)

radical	anion	electron affinity (eV)
[C]#Cc1cc2cccc(-c3ccccc3)c2[nH]1	[C-]#Cc1cc2cccc(-c3ccccc3)c2[nH]1	3.171
C#CC1=Cc2cccc(-c3ccccc3)c2[N]1	C#Cc1cc2cccc(-c3ccccc3)c2[n-]1	2.888